Bond dissociation enthalpy by substituent (calculated, gas phase, 298.15 K, ±0.5 kcal/mol)

substituent      molecule              product                        bond dissociation enthalpy (kcal/mol)
hydroxymethyl    COC(=O)CCCCO          COC(=O)[CH]CCCO + [H]          90.6
benzyl           COC(=O)CCCCc1ccccc1   COC(=O)[CH]CCCc1ccccc1 + [H]   93.0
acetamido        COC(=O)CCCNC(C)=O     COC(=O)[CH]CCNC(C)=O + [H]     93.7
cyclopropyl      COC(=O)CCCC1CC1       COC(=O)[CH]CCC1CC1 + [H]       93.8
tert-butyl       COC(=O)CCCC(C)(C)C    COC(=O)[CH]CCC(C)(C)C + [H]    94.0
hydroxy          COC(=O)CCCO           COC(=O)[CH]CCO + [H]           94.1
H                CCCC(=O)OC            CC[CH]C(=O)OC + [H]            94.2
acetoxy          COC(=O)CCCOC(C)=O     COC(=O)[CH]CCOC(C)=O + [H]     94.3
cyanomethyl      COC(=O)CCCCC#N        COC(=O)[CH]CCCC#N + [H]        94.3
acetyl           COC(=O)CCCC(C)=O      COC(=O)[CH]CCC(C)=O + [H]      94.4
vinyl            C=CCCCC(=O)OC         C=CCC[CH]C(=O)OC + [H]         94.5
amino            COC(=O)CCCN           COC(=O)[CH]CCN + [H]           94.6
methoxycarbonyl  COC(=O)CCCC(=O)OC     COC(=O)[CH]CCC(=O)OC + [H]     94.6
mercapto         COC(=O)CCCS           COC(=O)[CH]CCS + [H]           94.8
trifluoromethyl  COC(=O)CCCC(F)(F)F    COC(=O)[CH]CCC(F)(F)F + [H]    95.0
ethynyl          C#CCCCC(=O)OC         C#CCC[CH]C(=O)OC + [H]         95.0
fluoro           COC(=O)CCCF           COC(=O)[CH]CCF + [H]           95.0
dimethylamino    COC(=O)CCCN(C)C       COC(=O)[CH]CCN(C)C + [H]       95.3
methylsulfonyl   COC(=O)CCCS(C)(=O)=O  COC(=O)[CH]CCS(C)(=O)=O + [H]  95.3
cyano            COC(=O)CCCC#N         COC(=O)[CH]CCC#N + [H]         95.5

substituent      molecule                product                         bond dissociation enthalpy (kcal/mol)
carbamoyl        CCc1ncc(C(N)=O)cn1      CCc1n[c]c(C(N)=O)cn1 + [H]      103.6
acetamido        CCc1ncc(NC(C)=O)cn1     CCc1n[c]c(NC(C)=O)cn1 + [H]     104.5
cyclopropyl      CCc1ncc(C2CC2)cn1       CCc1n[c]c(C2CC2)cn1 + [H]       104.7
tert-butyl       CCc1ncc(C(C)(C)C)cn1    CCc1n[c]c(C(C)(C)C)cn1 + [H]    104.9
methylthio       CCc1ncc(SC)cn1          CCc1n[c]c(SC)cn1 + [H]          105.2
methyl           CCc1ncc(C)cn1           CCc1n[c]c(C)cn1 + [H]           105.5
aminomethyl      CCc1ncc(CN)cn1          CCc1n[c]c(CN)cn1 + [H]          105.5
benzyl           CCc1ncc(Cc2ccccc2)cn1   CCc1n[c]c(Cc2ccccc2)cn1 + [H]   105.6
vinyl            C=Cc1cnc(CC)nc1         C=Cc1[c]nc(CC)nc1 + [H]         106.0
hydroxymethyl    CCc1ncc(CO)cn1          CCc1n[c]c(CO)cn1 + [H]          106.0
formyl           CCc1ncc(C=O)cn1         CCc1n[c]c(C=O)cn1 + [H]         106.1
H                CCc1ncccn1              CCc1n[c]ccn1 + [H]              106.1
trifluoromethyl  CCc1ncc(C(F)(F)F)cn1    CCc1n[c]c(C(F)(F)F)cn1 + [H]    106.8
fluoro           CCc1ncc(F)cn1           CCc1n[c]c(F)cn1 + [H]           106.9
ethynyl          C#Cc1cnc(CC)nc1         C#Cc1[c]nc(CC)nc1 + [H]         107.1
chloro           CCc1ncc(Cl)cn1          CCc1n[c]c(Cl)cn1 + [H]          107.3
methylsulfonyl   CCc1ncc(S(C)(=O)=O)cn1  CCc1n[c]c(S(C)(=O)=O)cn1 + [H]  107.3
bromo            CCc1ncc(Br)cn1          CCc1n[c]c(Br)cn1 + [H]          107.3
acetyl           CCc1ncc(C(C)=O)cn1      CCc1n[c]c(C(C)=O)cn1 + [H]      108.1
carboxy          CCc1ncc(C(=O)O)cn1      CCc1n[c]c(C(=O)O)cn1 + [H]      108.1

substituent      molecule                  product                            bond dissociation enthalpy (kcal/mol)
tert-butyl       CC(C)(C)C(N)C(=O)OCO      CC(C)(C)C(N)C(=O)O[CH]O + [H]      98.0
dimethylamino    CN(C)C(N)C(=O)OCO         CN(C)C(N)C(=O)O[CH]O + [H]         98.0
nitro            NC(C(=O)OCO)[N+](=O)[O-]  NC(C(=O)O[CH]O)[N+](=O)[O-] + [H]  98.1
acetoxy          CC(=O)OC(N)C(=O)OCO       CC(=O)OC(N)C(=O)O[CH]O + [H]       98.1
isopropyl        CC(C)C(N)C(=O)OCO         CC(C)C(N)C(=O)O[CH]O + [H]         98.1
H                NCC(=O)OCO                NCC(=O)O[CH]O + [H]                98.2
methylthio       CSC(N)C(=O)OCO            CSC(N)C(=O)O[CH]O + [H]            98.2
phenyl           NC(C(=O)OCO)c1ccccc1      NC(C(=O)O[CH]O)c1ccccc1 + [H]      98.2
methoxycarbonyl  COC(=O)C(N)C(=O)OCO       COC(=O)C(N)C(=O)O[CH]O + [H]       98.4
acetamido        CC(=O)NC(N)C(=O)OCO       CC(=O)NC(N)C(=O)O[CH]O + [H]       98.4
methoxy          COC(N)C(=O)OCO            COC(N)C(=O)O[CH]O + [H]            98.5
formyl           NC(C=O)C(=O)OCO           NC(C=O)C(=O)O[CH]O + [H]           98.6
bromo            NC(Br)C(=O)OCO            NC(Br)C(=O)O[CH]O + [H]            98.7
trifluoromethyl  NC(C(=O)OCO)C(F)(F)F      NC(C(=O)O[CH]O)C(F)(F)F + [H]      98.7
acetyl           CC(=O)C(N)C(=O)OCO        CC(=O)C(N)C(=O)O[CH]O + [H]        98.9
methylsulfonyl   CS(=O)(=O)C(N)C(=O)OCO    CS(=O)(=O)C(N)C(=O)O[CH]O + [H]    99.0
cyano            N#CC(N)C(=O)OCO           N#CC(N)C(=O)O[CH]O + [H]           99.0
ethyl            CCC(N)C(=O)OCO            CCC(N)C(=O)O[CH]O + [H]            99.3
chloro           NC(Cl)C(=O)OCO            NC(Cl)C(=O)O[CH]O + [H]            99.6
mercapto         NC(S)C(=O)OCO             NC(S)C(=O)O[CH]O + [H]             100.6